**Conformers (calculated, isolated molecules, atoms numbered as in the SMILES, hydrogens last, ±0.1 kcal/mol)**

**CP(C)[C@@H]1C[C@](C(=O)Nc2ncc[nH]2)(C(F)(F)F)CCC[C@H]1CF**

{"conformer": "1", "shape": "C1-P2-C4-C5 46°; C5-C6-C7-O8 102°; C6-C7-N9-C10 170°; C7-N9-C10-N11 -173°; C5-C6-C15-F16 -71°; hydrogen bond N14-H···O8 2.06 Å", "energy_above_the_lowest_kcal_per_mol": 0.00}
{"conformer": "2", "shape": "C1-P2-C4-C5 -52°; C5-C6-C7-O8 98°; C6-C7-N9-C10 172°; C7-N9-C10-N11 -175°; C5-C6-C15-F16 49°; hydrogen bond N14-H···O8 2.06 Å", "energy_above_the_lowest_kcal_per_mol": 0.32}
{"conformer": "3", "shape": "C1-P2-C4-C5 41°; C5-C6-C7-O8 13°; C6-C7-N9-C10 -177°; C7-N9-C10-N11 180°; C5-C6-C15-F16 -176°; hydrogen bond N14-H···O8 2.06 Å", "energy_above_the_lowest_kcal_per_mol": 0.32}
{"conformer": "4", "shape": "C1-P2-C4-C5 -63°; C5-C6-C7-O8 99°; C6-C7-N9-C10 172°; C7-N9-C10-N11 -173°; C5-C6-C15-F16 -70°; hydrogen bond N14-H···O8 2.06 Å", "energy_above_the_lowest_kcal_per_mol": 1.41}
{"conformer": "5", "shape": "C1-P2-C4-C5 -47°; C5-C6-C7-O8 -13°; C6-C7-N9-C10 179°; C7-N9-C10-N11 -179°; C5-C6-C15-F16 -180°; hydrogen bond N14-H···O8 2.07 Å", "energy_above_the_lowest_kcal_per_mol": 2.28}

**CSN1CCC(O)CC1**

{"conformer": "1", "shape": "C1-S2-N3-C4 -66°; C5-C6-O7-H18 -59°; S2 on N3 equatorial; O7 on C6 axial", "energy_above_the_lowest_kcal_per_mol": 0.00}
{"conformer": "2", "shape": "C1-S2-N3-C4 -66°; C5-C6-O7-H18 -177°; S2 on N3 equatorial; O7 on C6 equatorial", "energy_above_the_lowest_kcal_per_mol": 0.13}
{"conformer": "3", "shape": "C1-S2-N3-C4 66°; C5-C6-O7-H18 -62°; S2 on N3 equatorial; O7 on C6 axial", "energy_above_the_lowest_kcal_per_mol": 1.01}
{"conformer": "4", "shape": "C1-S2-N3-C4 117°; C5-C6-O7-H18 58°; S2 on N3 equatorial; O7 on C6 equatorial", "energy_above_the_lowest_kcal_per_mol": 1.18}
{"conformer": "5", "shape": "C1-S2-N3-C4 125°; C5-C6-O7-H18 -62°; S2 on N3 equatorial; O7 on C6 equatorial", "energy_above_the_lowest_kcal_per_mol": 1.29}

**CC(=O)C[C@@H]1C(=O)OC[C@@H]1[S@@](C)=O**

{"conformer": "1", "shape": "C1-C2-C4-C5 -162°; C2-C4-C5-C6 -175°; C9-C10-S11-C12 76°", "energy_above_the_lowest_kcal_per_mol": 0.00}
{"conformer": "2", "shape": "C1-C2-C4-C5 -171°; C2-C4-C5-C6 -173°; C9-C10-S11-C12 -54°", "energy_above_the_lowest_kcal_per_mol": 0.52}
{"conformer": "3", "shape": "C1-C2-C4-C5 -162°; C2-C4-C5-C6 -161°; C9-C10-S11-C12 167°", "energy_above_the_lowest_kcal_per_mol": 0.52}
{"conformer": "4", "shape": "C1-C2-C4-C5 176°; C2-C4-C5-C6 56°; C9-C10-S11-C12 63°", "energy_above_the_lowest_kcal_per_mol": 0.96}
{"conformer": "5", "shape": "C1-C2-C4-C5 140°; C2-C4-C5-C6 -74°; C9-C10-S11-C12 -54°", "energy_above_the_lowest_kcal_per_mol": 1.73}

**CC(=O)C[C@@H]1C(=O)OC[C@H]1[S@@](C)=O**

{"conformer": "1", "shape": "C1-C2-C4-C5 -168°; C2-C4-C5-C6 57°; C9-C10-S11-C12 -59°", "energy_above_the_lowest_kcal_per_mol": 0.00}
{"conformer": "2", "shape": "C1-C2-C4-C5 -175°; C2-C4-C5-C6 60°; C9-C10-S11-C12 56°", "energy_above_the_lowest_kcal_per_mol": 0.21}
{"conformer": "3", "shape": "C1-C2-C4-C5 -175°; C2-C4-C5-C6 -171°; C9-C10-S11-C12 -162°", "energy_above_the_lowest_kcal_per_mol": 0.89}
{"conformer": "4", "shape": "C1-C2-C4-C5 -174°; C2-C4-C5-C6 59°; C9-C10-S11-C12 -172°", "energy_above_the_lowest_kcal_per_mol": 1.30}
{"conformer": "5", "shape": "C1-C2-C4-C5 66°; C2-C4-C5-C6 177°; C9-C10-S11-C12 57°", "energy_above_the_lowest_kcal_per_mol": 1.86}

**CC(=O)C[C@@H]1C(=O)OC[C@H]1[S@](C)=O**

{"conformer": "1", "shape": "C1-C2-C4-C5 -175°; C2-C4-C5-C6 57°; C9-C10-S11-C12 -69°", "energy_above_the_lowest_kcal_per_mol": 0.00}
{"conformer": "2", "shape": "C1-C2-C4-C5 -179°; C2-C4-C5-C6 58°; C9-C10-S11-C12 -70°", "energy_above_the_lowest_kcal_per_mol": 0.00}
{"conformer": "3", "shape": "C1-C2-C4-C5 -111°; C2-C4-C5-C6 69°; C9-C10-S11-C12 -167°", "energy_above_the_lowest_kcal_per_mol": 0.89}
{"conformer": "4", "shape": "C1-C2-C4-C5 -175°; C2-C4-C5-C6 59°; C9-C10-S11-C12 55°", "energy_above_the_lowest_kcal_per_mol": 1.02}
{"conformer": "5", "shape": "C1-C2-C4-C5 179°; C2-C4-C5-C6 -173°; C9-C10-S11-C12 59°", "energy_above_the_lowest_kcal_per_mol": 1.61}

**N#C[C@@H](c1[nH]ncc1OC(F)(F)F)[C@@H]1CCc2[nH]cnc2[C@@H]1Cl**

{"conformer": "1", "shape": "C2-C3-C4-N5 46°; C7-C8-O9-C10 78°; C8-O9-C10-F11 -60°; C2-C3-C14-C15 45°", "energy_above_the_lowest_kcal_per_mol": 0.00}
{"conformer": "2", "shape": "C2-C3-C4-N5 37°; C7-C8-O9-C10 42°; C8-O9-C10-F11 55°; C2-C3-C14-C15 178°", "energy_above_the_lowest_kcal_per_mol": 0.47}
{"conformer": "3", "shape": "C2-C3-C4-N5 62°; C7-C8-O9-C10 74°; C8-O9-C10-F11 61°; C2-C3-C14-C15 179°", "energy_above_the_lowest_kcal_per_mol": 0.64}
{"conformer": "4", "shape": "C2-C3-C4-N5 37°; C7-C8-O9-C10 -4°; C8-O9-C10-F11 62°; C2-C3-C14-C15 179°", "energy_above_the_lowest_kcal_per_mol": 0.97}
{"conformer": "5", "shape": "C2-C3-C4-N5 32°; C7-C8-O9-C10 -5°; C8-O9-C10-F11 -179°; C2-C3-C14-C15 46°", "energy_above_the_lowest_kcal_per_mol": 1.58}